Deprotonation enthalpies (calculated, gas phase, 298.15 K, machine-learned potential, ±0.5 kcal/mol):

C#CCC(C)=N:

| ion formed | atom | deprotonation enthalpy (kcal/mol) |
| --- | --- | --- |
| [C-]#CCC(C)=N | C | 374.2 |

C#CCOC(=O)CC(C)C:

| ion formed | atom | deprotonation enthalpy (kcal/mol) |
| --- | --- | --- |
| C#CCOC(=O)[CH-]C(C)C | C | 366.3 |
| [C-]#CCOC(=O)CC(C)C | C | 371.3 |